Calculated vibrations (isolated molecules, harmonic):

**C=C[C@](C)(C(=O)OC)C(=O)n1nc(F)nc1C(=O)C[Si](C)(C)C, C14H20FN3O4Si**

Frequencies (harmonic, cm-1): 10, 16, 35, 45, 52, 62, 72, 96, 104, 112, 120, 134, 145, 148, 161, 165, 167, 178, 182, 187, 216, 224, 233, 241, 257, 264, 274, 307, 323, 334, 352, 366, 385, 451, 466, 476, 554, 580, 601, 613, 617, 667, 684, 695, 705, 720, 725, 730, 739, 762, 775, 786, 809, 814, 835, 871, 876, 877, 887, 924, 952, 985, 1021, 1024, 1035, 1046, 1075, 1134, 1146, 1159, 1185, 1221, 1222, 1232, 1248, 1292, 1297, 1303, 1322, 1332, 1335, 1356, 1411, 1436, 1452, 1454, 1456, 1458, 1462, 1469, 1471, 1477, 1479, 1496, 1503, 1506, 1519, 1555, 1609, 1693, 1753, 1777, 1802, 3026, 3028, 3030, 3048, 3061, 3069, 3105, 3111, 3112, 3113, 3115, 3119, 3120, 3145, 3155, 3163, 3167, 3183, 3186, 3253
Zero-point energy: 871 kJ/mol
Entropy at 298.15 K (vibrations below 60 cm^-1 counted as 60): 732.7 J/(mol K)
Rotational constants (GHz): 0.383, 0.146, 0.132

**C=C[C@](C)(C1CCCC1)[C@]12CC[C@H](OCC)C[C@H]1NCSC2, C19H33NOS**

Frequencies (harmonic, cm-1): 27, 41, 49, 70, 91, 93, 110, 114, 131, 152, 172, 201, 216, 236, 246, 281, 288, 303, 315, 318, 325, 326, 357, 371, 382, 401, 406, 429, 441, 458, 468, 497, 509, 552, 573, 589, 622, 658, 676, 705, 737, 762, 782, 788, 802, 812, 830, 852, 860, 875, 890, 898, 914, 921, 924, 932, 955, 966, 974, 977, 999, 1011, 1016, 1032, 1041, 1062, 1068, 1070, 1082, 1100, 1107, 1113, 1130, 1139, 1144, 1152, 1173, 1180, 1188, 1195, 1206, 1220, 1236, 1243, 1250, 1256, 1284, 1292, 1299, 1302, 1311, 1320, 1322, 1327, 1333, 1337, 1341, 1347, 1350, 1354, 1368, 1380, 1383, 1391, 1394, 1405, 1410, 1418, 1431, 1455, 1466, 1476, 1482, 1492, 1494, 1495, 1500, 1502, 1502, 1507, 1518, 1518, 1520, 1523, 1541, 1678, 2988, 3009, 3018, 3025, 3037, 3040, 3041, 3045, 3049, 3052, 3055, 3057, 3061, 3064, 3064, 3075, 3088, 3092, 3101, 3114, 3116, 3117, 3117, 3122, 3126, 3130, 3132, 3140, 3148, 3161, 3178, 3239, 3536
Zero-point energy: 1311 kJ/mol
Entropy at 298.15 K (vibrations below 60 cm^-1 counted as 60): 638.1 J/(mol K)
Rotational constants (GHz): 0.326, 0.193, 0.165